Electron affinities of radicals (computed, isolated molecules, 298.15 K, ±0.5 kcal/mol)

{"radical": "[NH]C1CCC(=O)C(C2CC2)C1", "anion": "[NH-]C1CCC(=O)C(C2CC2)C1", "electron_affinity_kcal_per_mol": 31.2}
{"radical": "NC1CCC(=O)[C](C2CC2)C1", "anion": "NC1CCC(=O)[C-](C2CC2)C1", "electron_affinity_kcal_per_mol": 35.5}
{"radical": "NC1C[CH]C(=O)C(C2CC2)C1", "anion": "NC1C[CH-]C(=O)C(C2CC2)C1", "electron_affinity_kcal_per_mol": 39.6}
{"radical": "CN1CCC([N+](=O)[O-])[CH]C1=O", "anion": "CN1CCC([N+](=O)[O-])[CH-]C1=O", "electron_affinity_kcal_per_mol": 53.0}
{"radical": "[O]CCCc1cccc(C(F)(F)F)c1", "anion": "[O-]CCCc1cccc(C(F)(F)F)c1", "electron_affinity_kcal_per_mol": 54.0}